Calculated positions (Å) and forces (kcal/mol/Å, ±0.2), one bond to hydrogen stretched or pressed. Atoms in the order of the SMILES, hydrogens last

| molecule | bond | relaxed length (Å) | length (Å) | force on H, away from its neighbour (kcal/mol/Å) | energy above the relaxed shape (kcal/mol) |
| --- | --- | --- | --- | --- | --- |
| CC(=O)C[C@H]1C[C@H]1/C=C\[Si](C)(C)C | C6–H21 | 1.078 | 0.948 | 155.6 | 8.9 |
| COC(=O)[C@H]1CCC=C1c1ccc(C#N)cc1 | C12–H28 | 1.079 | 1.295 | -97.3 | 12.8 |
| CONC(=S)Nc1ccc([N+](=O)[O-])cc1 | N6–H20 | 1.010 | 1.112 | -74.4 | 4.2 |
| CC[C@H](O)CN=[N+]=[N-] | O4–H15 | 0.962 | 0.885 | 119.9 | 4.2 |
| [SiH3]/C=C\OCc1ccncc1 | C8–H20 | 1.082 | 1.298 | -95.1 | 12.6 |
| O[C@H](Br)[C@H](O)CC(F)(F)F | O1–H11 | 0.966 | 1.159 | -114.1 | 13.7 |
| CC#C[C@H]1C=CC=CC1=O | C1–H12 | 1.088 | 1.414 | -103.1 | 22.9 |

# CC(=O)C[C@H]1C[C@H]1/C=C\[Si](C)(C)C

atom x y z Fx Fy Fz
C1 -0.868 0.596 3.135 0.5 0.0 0.2
C2 -1.368 0.855 1.739 0.3 0.0 0.5
O3 -1.997 0.025 1.119 -0.2 -0.2 -0.2
C4 -1.043 2.213 1.147 -0.1 -0.3 -0.3
C5 -1.123 2.218 -0.352 0.9 -0.3 1.0
C6 -0.240 3.115 -1.163 56.8 -59.5 127.2
C7 0.031 1.633 -1.139 0.4 -0.4 1.2
C8 1.218 1.124 -0.411 0.1 0.6 0.2
C9 1.559 -0.164 -0.248 -0.4 -0.7 -0.1
Si10 0.723 -1.750 -0.780 0.1 0.4 0.1
C11 -0.816 -1.509 -1.807 0.0 -0.1 -0.4
C12 0.282 -2.687 0.775 -0.5 -0.1 0.3
C13 1.978 -2.738 -1.755 0.1 0.0 -0.3
H14 0.219 0.494 3.099 -0.5 -0.1 0.0
H15 -1.305 -0.317 3.529 0.0 0.3 -0.1
H16 -1.093 1.438 3.789 -0.1 0.0 -0.2
H17 -0.055 2.520 1.493 -0.1 0.0 0.1
H18 -1.750 2.928 1.580 -0.1 0.0 0.1
H19 -2.104 2.003 -0.753 0.1 0.3 -0.2
H20 0.459 3.743 -0.625 0.2 -1.5 1.4
H21 -0.591 3.497 -1.957 -58.0 61.9 -130.5
H22 -0.257 1.077 -2.018 0.0 0.1 -0.4
H23 1.853 1.889 0.032 -0.3 -0.3 -0.1
H24 2.474 -0.323 0.322 0.3 -0.1 0.1
H25 -1.554 -0.911 -1.273 0.0 0.0 0.0
H26 -0.603 -1.037 -2.768 0.0 -0.1 0.3
H27 -1.258 -2.487 -2.014 0.0 0.1 0.1
H28 -0.070 -3.692 0.534 0.0 0.1 0.0
H29 -0.515 -2.174 1.316 0.3 0.0 -0.2
H30 1.143 -2.786 1.438 0.1 0.0 0.1
H31 2.880 -2.920 -1.169 0.0 0.1 0.0
H32 2.272 -2.215 -2.666 0.0 0.0 0.2
H33 1.568 -3.708 -2.042 0.0 -0.1 0.0

# COC(=O)[C@H]1CCC=C1c1ccc(C#N)cc1

atom x y z Fx Fy Fz
C1 -2.945 -0.927 -2.142 0.3 0.0 0.7
O2 -1.608 -0.419 -2.041 -0.3 -0.1 -0.2
C3 -0.730 -1.272 -1.492 -0.1 0.0 0.1
O4 -1.026 -2.381 -1.123 0.1 0.0 0.0
C5 0.656 -0.667 -1.402 -0.1 -0.2 -0.3
C6 1.109 -0.024 -2.729 0.2 -0.2 0.0
C7 0.809 1.476 -2.586 0.3 0.2 -0.1
C8 0.770 1.663 -1.099 0.0 0.6 -0.1
C9 0.694 0.503 -0.430 -0.4 -0.2 0.0
C10 0.607 0.320 1.023 0.1 0.2 1.0
C11 0.338 -0.942 1.567 -1.0 -4.7 1.3
C12 0.246 -1.122 2.942 -17.3 -79.4 31.9
C13 0.426 -0.038 3.798 -0.9 -4.7 3.3
C14 0.332 -0.217 5.217 0.1 0.3 -1.2
N15 0.257 -0.360 6.364 -0.1 -0.1 1.3
C16 0.704 1.227 3.270 0.2 0.2 -1.4
C17 0.796 1.397 1.902 -0.2 0.2 0.2
H18 -2.963 -1.824 -2.754 0.1 -0.2 -0.2
H19 -3.332 -1.162 -1.154 0.0 0.0 -0.1
H20 -3.523 -0.135 -2.601 -0.2 0.4 -0.3
H21 1.313 -1.478 -1.094 0.2 -0.1 0.1
H22 2.184 -0.172 -2.826 -0.4 0.1 0.0
H23 0.628 -0.475 -3.595 0.2 0.1 0.1
H24 -0.158 1.735 -3.023 -0.1 0.0 0.0
H25 1.562 2.098 -3.069 -0.2 -0.1 0.2
H26 0.759 2.641 -0.637 0.0 -0.3 0.0
H27 0.184 -1.792 0.919 0.1 0.3 -0.1
H28 -0.010 -2.294 3.430 19.2 88.3 -36.2
H29 0.852 2.064 3.937 -0.1 -0.4 0.1
H30 1.024 2.377 1.509 0.0 0.0 0.0

# CONC(=S)Nc1ccc([N+](=O)[O-])cc1

atom x y z Fx Fy Fz
C1 4.241 0.299 0.791 0.2 0.6 0.8
O2 3.444 0.291 -0.394 0.7 -0.4 -0.5
N3 2.829 1.553 -0.530 1.1 0.7 0.1
C4 1.449 1.538 -0.688 -0.2 -4.7 1.3
S5 0.736 2.872 -1.346 0.0 0.1 0.0
N6 0.889 0.399 -0.226 45.6 -49.3 12.6
C7 -0.453 0.008 -0.148 1.5 -1.5 0.1
C8 -0.687 -1.366 -0.016 -0.7 0.4 0.1
C9 -1.973 -1.855 0.104 -0.2 -0.5 0.1
C10 -3.028 -0.954 0.086 -0.1 -1.0 0.1
N11 -4.395 -1.463 0.210 0.6 0.0 0.0
O12 -5.308 -0.652 0.173 -0.6 0.5 0.0
O13 -4.540 -2.670 0.345 0.0 -0.2 -0.1
C14 -2.821 0.408 -0.040 -1.1 0.5 0.2
C15 -1.528 0.898 -0.152 0.7 1.3 0.0
H16 3.622 0.486 1.667 0.1 0.0 -0.2
H17 4.692 -0.687 0.844 0.0 -0.2 0.0
H18 5.017 1.059 0.722 -0.1 -0.2 0.0
H19 3.281 2.092 -1.258 -0.3 -0.5 0.3
H20 1.636 -0.400 -0.027 -48.0 55.1 -14.5
H21 0.150 -2.052 -0.014 0.3 -0.1 0.0
H22 -2.170 -2.911 0.207 0.1 0.5 -0.2
H23 -3.668 1.077 -0.041 0.5 -0.3 0.0
H24 -1.352 1.956 -0.246 -0.2 -0.6 0.0

# CC[C@H](O)CN=[N+]=[N-]

atom x y z Fx Fy Fz
C1 -0.591 1.731 1.795 0.7 0.2 -0.1
C2 -0.506 1.221 0.365 -0.9 -0.1 -0.4
C3 0.009 -0.201 0.288 0.1 2.6 0.4
O4 1.329 -0.210 0.804 -45.4 108.0 13.6
C5 0.005 -0.711 -1.139 0.1 0.1 0.0
N6 0.566 -2.077 -1.113 -0.1 -0.4 0.0
N7 0.746 -2.573 -2.226 0.1 0.1 -0.2
N8 0.949 -3.122 -3.198 -0.1 0.1 0.1
H9 0.386 1.693 2.271 -0.1 0.0 -0.1
H10 -1.277 1.123 2.384 -0.3 -0.2 0.2
H11 -0.946 2.760 1.821 -0.1 -0.1 0.0
H12 -1.491 1.259 -0.106 0.1 0.0 0.1
H13 0.160 1.856 -0.223 0.1 0.0 0.1
H14 -0.629 -0.857 0.891 0.2 -0.1 0.1
H15 1.649 -1.027 0.690 45.4 -110.1 -14.0
H16 -1.013 -0.729 -1.534 0.3 0.1 0.2
H17 0.626 -0.061 -1.760 -0.1 0.0 -0.1

# [SiH3]/C=C\OCc1ccncc1

atom x y z Fx Fy Fz
Si1 1.197 0.554 3.368 0.1 0.5 0.3
C2 0.225 -0.860 2.667 0.0 -0.2 -0.4
C3 0.365 -1.246 1.397 -0.8 -0.4 0.4
O4 1.284 -0.652 0.589 0.6 0.5 -0.2
C5 1.112 -0.897 -0.794 0.4 -0.3 -0.7
C6 -0.027 -0.114 -1.393 -1.5 1.6 0.2
C7 -0.551 -0.473 -2.631 -0.7 -3.1 -4.8
C8 -1.578 0.285 -3.173 -36.8 -14.6 -73.4
N9 -2.111 1.353 -2.571 0.4 -6.0 -7.0
C10 -1.603 1.683 -1.382 0.9 -0.2 1.0
C11 -0.571 0.993 -0.755 0.1 -0.1 0.0
H12 2.644 0.270 3.386 0.0 0.0 0.0
H13 0.975 1.778 2.569 0.1 -0.1 0.0
H14 0.746 0.805 4.751 -0.1 0.0 0.0
H15 -0.493 -1.410 3.260 0.0 0.0 0.0
H16 -0.206 -2.046 0.934 0.1 0.1 0.2
H17 0.965 -1.966 -0.971 0.0 -0.1 0.0
H18 2.050 -0.604 -1.262 -0.1 0.0 0.1
H19 -0.172 -1.333 -3.169 0.0 0.1 0.1
H20 -2.084 -0.028 -4.327 37.5 22.5 84.4
H21 -2.045 2.547 -0.902 -0.1 0.0 -0.2
H22 -0.206 1.311 0.211 0.0 0.0 0.0

# O[C@H](Br)[C@H](O)CC(F)(F)F

atom x y z Fx Fy Fz
O1 1.559 -1.763 -0.470 38.2 72.0 -68.1
C2 0.195 -1.666 -0.448 7.3 4.6 -4.1
Br3 -0.612 -2.509 -2.063 -1.1 -0.2 -0.9
C4 -0.281 -0.217 -0.423 -0.5 -0.1 0.7
O5 0.314 0.482 -1.499 1.3 0.3 0.3
C6 0.184 0.445 0.866 0.4 -0.2 -0.5
C7 -0.532 1.735 1.169 -0.1 -0.1 0.5
F8 -0.127 2.226 2.347 0.1 0.0 0.0
F9 -0.325 2.678 0.253 0.1 0.2 -0.2
F10 -1.858 1.549 1.256 -0.2 0.0 -0.2
H11 1.941 -0.963 -1.216 -44.7 -76.0 72.8
H12 -0.191 -2.257 0.375 0.7 -0.4 0.8
H13 -1.370 -0.198 -0.486 -0.2 0.3 -0.5
H14 -0.089 0.161 -2.312 -0.7 -0.4 -0.7
H15 1.251 0.650 0.814 -0.3 -0.1 0.1
H16 0.003 -0.216 1.712 -0.1 0.2 -0.1

# CC#C[C@H]1C=CC=CC1=O

atom x y z Fx Fy Fz
C1 -2.010 2.558 -1.697 -54.9 -23.9 -55.7
C2 -1.444 1.349 -1.108 -6.3 4.1 -6.6
C3 -0.992 0.347 -0.615 0.9 -1.7 1.0
C4 -0.391 -0.855 -0.031 0.0 0.3 -0.4
C5 0.914 -1.161 -0.713 1.1 -0.3 0.6
C6 2.062 -1.281 -0.035 -1.4 0.1 -0.5
C7 2.102 -1.112 1.410 0.2 0.1 0.1
C8 1.000 -0.844 2.134 -0.2 0.0 -0.7
C9 -0.316 -0.720 1.500 0.6 -0.1 -0.1
O10 -1.327 -0.537 2.146 -0.8 0.2 0.4
H11 -1.233 3.157 -2.168 -4.3 -1.8 -5.4
H12 -2.974 2.231 -2.679 70.1 24.7 71.4
H13 -2.492 3.165 -0.933 -5.3 -2.0 -4.5
H14 -1.076 -1.694 -0.203 0.1 0.4 0.0
H15 0.885 -1.266 -1.788 -0.1 -0.1 -0.4
H16 2.983 -1.497 -0.557 0.1 -0.1 0.0
H17 3.058 -1.204 1.907 0.3 -0.1 0.2
H18 1.030 -0.715 3.206 0.0 0.1 0.4